Calculated positions (Å), molecules relaxed and distorted. Atoms in the order of the SMILES, hydrogens last

## C=C[C@H](OC)O/C=C\CC(=O)O

Relaxed:
atom x y z
C1 1.655 0.802 -3.237
C2 1.902 0.049 -2.169
C3 0.856 -0.717 -1.415
O4 -0.400 -0.401 -1.897
C5 -1.424 -1.221 -1.343
O6 0.956 -0.481 -0.009
C7 0.713 0.808 0.367
C8 0.318 1.104 1.603
C9 0.025 0.060 2.645
C10 -1.466 -0.060 2.819
O11 -2.168 -0.893 2.308
O12 -1.960 0.923 3.601
H13 2.456 1.321 -3.744
H14 0.651 0.908 -3.619
H15 2.907 -0.064 -1.782
H16 1.042 -1.793 -1.489
H17 -1.212 -2.276 -1.538
H18 -1.522 -1.066 -0.269
H19 -2.346 -0.940 -1.841
H20 0.884 1.565 -0.387
H21 0.174 2.144 1.856
H22 0.471 0.335 3.599
H23 0.402 -0.907 2.326
H24 -2.917 0.802 3.616

811.1 kJ/mol higher:
atom x y z
C1 1.699 0.762 -3.097
C2 1.863 0.085 -2.294
C3 0.842 -0.634 -1.360
O4 -0.392 -0.282 -1.871
C5 -1.409 -1.190 -1.334
O6 0.837 -0.527 0.006
C7 0.700 0.725 0.419
C8 0.385 1.120 1.563
C9 -0.085 0.027 2.569
C10 -1.437 0.012 2.681
O11 -2.225 -0.936 2.350
O12 -1.978 0.809 3.651
H13 2.468 1.255 -3.753
H14 0.617 0.961 -3.647
H15 2.998 -0.093 -1.790
H16 1.017 -1.919 -1.579
H17 -1.179 -2.384 -1.428
H18 -1.442 -1.141 -0.310
H19 -2.388 -0.983 -1.912
H20 0.927 1.498 -0.430
H21 0.094 2.039 1.907
H22 0.490 0.264 3.715
H23 0.487 -0.977 2.279
H24 -3.101 0.719 3.590

## CO[C@](C)(O)CC(C)=O

Relaxed:
atom x y z
C1 2.353 0.222 0.518
O2 0.950 0.034 0.559
C3 0.343 -0.233 -0.698
C4 0.876 -1.503 -1.329
O5 0.571 0.804 -1.605
C6 -1.143 -0.351 -0.351
C7 -1.607 0.906 0.355
C8 -2.157 0.761 1.741
O9 -1.505 1.989 -0.190
H10 2.638 0.618 1.488
H11 2.878 -0.721 0.353
H12 2.629 0.932 -0.261
H13 1.899 -1.351 -1.665
H14 0.273 -1.762 -2.197
H15 0.849 -2.319 -0.611
H16 -0.001 1.542 -1.343
H17 -1.300 -1.229 0.273
H18 -1.708 -0.462 -1.276
H19 -1.375 0.340 2.374
H20 -2.476 1.725 2.126
H21 -2.990 0.057 1.740

131.1 kJ/mol higher:
atom x y z
C1 2.353 0.222 0.518
O2 0.950 0.034 0.559
C3 0.343 -0.233 -0.698
C4 0.876 -1.503 -1.329
O5 0.571 0.804 -1.605
C6 -1.143 -0.351 -0.351
C7 -1.607 0.906 0.355
C8 -2.157 0.761 1.741
O9 -1.485 2.206 -0.300
H10 2.638 0.618 1.488
H11 2.878 -0.721 0.353
H12 2.629 0.932 -0.261
H13 1.899 -1.351 -1.665
H14 0.273 -1.762 -2.197
H15 0.849 -2.319 -0.611
H16 -0.001 1.542 -1.343
H17 -1.300 -1.229 0.273
H18 -1.708 -0.462 -1.276
H19 -1.375 0.340 2.374
H20 -2.476 1.725 2.126
H21 -2.990 0.057 1.740

## O=[N+]([O-])c1ccc([C@H]2OCOO2)cc1

Relaxed:
atom x y z
O1 -0.850 -4.217 -1.345
N2 -1.227 -3.677 -0.316
O3 -1.938 -4.200 0.528
C4 -0.792 -2.293 -0.076
C5 -1.213 -1.655 1.078
C6 -0.791 -0.351 1.299
C7 0.030 0.287 0.374
C8 0.434 1.709 0.614
O9 1.714 2.012 0.100
C10 1.555 3.246 -0.575
O11 0.333 3.769 -0.119
O12 -0.452 2.545 -0.111
C13 0.439 -0.378 -0.779
C14 0.029 -1.682 -1.012
H15 -1.849 -2.176 1.777
H16 -1.102 0.171 2.193
H17 0.395 1.971 1.675
H18 1.527 3.073 -1.652
H19 2.335 3.947 -0.287
H20 1.090 0.124 -1.479
H21 0.331 -2.225 -1.892

169.0 kJ/mol higher:
atom x y z
O1 -0.829 -4.257 -1.347
N2 -1.161 -3.692 -0.249
O3 -1.906 -4.224 0.471
C4 -0.913 -2.261 -0.148
C5 -1.209 -1.630 1.064
C6 -0.803 -0.343 1.247
C7 -0.014 0.324 0.403
C8 0.429 1.648 0.653
O9 1.752 1.957 0.061
C10 1.547 3.185 -0.616
O11 0.329 3.727 -0.145
O12 -0.441 2.518 -0.189
C13 0.511 -0.394 -0.772
C14 0.051 -1.700 -1.014
H15 -1.864 -2.135 1.821
H16 -1.107 0.153 2.197
H17 0.370 1.860 1.637
H18 1.569 3.169 -1.638
H19 2.316 3.924 -0.378
H20 1.040 0.025 -1.521
H21 0.323 -2.206 -1.850

## C#CCC[C@H](C)OP(=O)(OC)OC

Relaxed:
atom x y z
C1 -3.242 -3.042 1.549
C2 -2.278 -2.400 1.209
C3 -1.118 -1.599 0.830
C4 -0.885 -0.436 1.795
C5 0.310 0.406 1.407
C6 0.600 1.522 2.384
O7 0.010 0.995 0.112
P8 1.163 1.105 -0.950
O9 2.441 1.639 -0.513
O10 1.226 -0.388 -1.486
C11 2.362 -0.760 -2.278
O12 0.494 1.951 -2.089
C13 -0.794 1.590 -2.601
H14 -4.088 -3.611 1.839
H15 -0.232 -2.237 0.801
H16 -1.255 -1.214 -0.180
H17 -1.770 0.200 1.830
H18 -0.723 -0.823 2.802
H19 1.191 -0.231 1.294
H20 0.846 1.107 3.361
H21 -0.274 2.164 2.487
H22 1.440 2.116 2.032
H23 2.291 -1.832 -2.432
H24 2.336 -0.249 -3.239
H25 3.281 -0.509 -1.756
H26 -0.975 2.233 -3.455
H27 -1.555 1.755 -1.841
H28 -0.801 0.548 -2.911

397.3 kJ/mol higher:
atom x y z
C1 -3.240 -2.978 1.629
C2 -2.218 -2.470 1.190
C3 -1.066 -1.581 0.820
C4 -0.973 -0.429 1.867
C5 0.364 0.462 1.489
C6 0.619 1.462 2.461
O7 0.003 1.060 0.065
P8 1.195 0.984 -0.959
O9 2.415 1.672 -0.601
O10 1.296 -0.375 -1.520
C11 2.280 -0.738 -2.402
O12 0.459 1.942 -2.054
C13 -0.739 1.583 -2.737
H14 -3.936 -3.639 1.812
H15 -0.229 -2.283 0.887
H16 -1.228 -1.198 -0.131
H17 -1.749 0.255 1.883
H18 -0.728 -0.863 2.782
H19 1.152 -0.264 1.278
H20 0.779 1.190 3.475
H21 -0.343 2.159 2.455
H22 1.457 2.066 1.870
H23 2.271 -1.837 -2.497
H24 2.340 -0.104 -3.072
H25 3.280 -0.493 -1.739
H26 -0.917 2.234 -3.461
H27 -1.526 1.739 -1.786
H28 -0.746 0.532 -3.009